A distorted molecule, calculated positions (Å) and forces (eV/Å, ±0.009). Atoms in the order of the SMILES, hydrogens last

# CP(C)C(=C=O)Cc1ccco1

Energy above the relaxed shape: 0.429 eV

{"atoms": ["C", "P", "C", "C", "C", "O", "C", "C", "C", "C", "C", "O", "H", "H", "H", "H", "H", "H", "H", "H", "H", "H", "H"],
 "positions": [[-0.893, -2.913, -1.172], [0.131, -1.364, -0.955], [-1.167, -0.116, -1.514], [0.136, -1.183, 0.828], [-0.777, -1.748, 1.539], [-1.618, -2.319, 2.079], [1.223, -0.27, 1.427], [1.039, 1.112, 0.898], [1.796, 1.892, 0.052], [1.082, 3.17, -0.084], [-0.053, 3.034, 0.743], [-0.041, 1.793, 1.328], [-1.821, -2.851, -0.619], [-0.333, -3.789, -0.768], [-1.091, -3.066, -2.225], [-0.772, 0.872, -1.297], [-1.327, -0.241, -2.574], [-2.08, -0.267, -0.969], [1.132, -0.308, 2.471], [2.238, -0.634, 1.059], [2.67, 1.61, -0.397], [1.307, 3.976, -0.701], [-0.893, 3.63, 0.955]],
 "forces": [[0.966, -0.225, 0.725], [-0.817, -0.258, -0.985], [1.076, -0.491, 0.549], [1.601, 1.041, -0.205], [-0.103, -0.063, -0.177], [-1.083, -0.7, 0.861], [0.428, -0.59, -2.469], [1.084, 0.815, -0.249], [-3.068, 1.219, 1.28], [-1.73, -2.617, 2.331], [2.758, -0.936, -1.526], [-0.564, 0.446, 0.003], [-0.348, 0.047, -0.012], [-0.308, 0.635, -0.414], [-0.031, -0.015, -0.145], [-0.048, 0.146, -0.121], [-0.044, 0.042, -0.305], [-0.507, -0.057, 0.204], [0.257, 0.09, 1.5], [-1.228, 0.4, 0.713], [1.914, -0.587, -1.026], [0.385, 1.12, -0.73], [-0.589, 0.54, 0.2]]}